Relaxed molecules, calculated positions (Å). Atoms in the order of the SMILES, hydrogens last

atom x y z
C1 3.138 -0.357 -0.284
N2 2.050 -1.314 -0.172
C3 1.643 -1.486 1.211
C4 0.936 -0.987 -1.026
N5 0.297 0.283 -0.685
C6 -0.947 0.242 -0.439
C7 -1.727 1.433 -0.082
C8 -2.863 1.266 0.900
C9 -3.163 1.497 -0.545
H10 3.431 -0.266 -1.329
H11 2.870 0.638 0.087
H12 3.993 -0.725 0.282
H13 2.487 -1.863 1.787
H14 1.297 -0.552 1.675
H15 0.836 -2.217 1.264
H16 1.311 -0.900 -2.047
H17 0.216 -1.814 -0.984
H18 -1.511 -0.703 -0.486
H19 -1.165 2.354 -0.051
H20 -3.027 0.275 1.298
H21 -3.032 2.073 1.595
H22 -3.531 0.663 -1.123
H23 -3.541 2.462 -0.842

SMILES: CN(C)C/N=C/C1CC1


atom x y z
O1 -1.958 -0.491 -0.986
C2 -0.780 -0.258 -1.020
O3 -0.006 -0.395 -2.100
N4 -0.063 0.216 0.074
C5 -0.746 0.225 1.333
Cl6 -0.587 -1.323 2.220
C7 1.360 0.314 0.039
F8 1.793 0.737 1.221
F9 1.766 1.180 -0.879
F10 1.948 -0.851 -0.216
H11 -0.583 -0.719 -2.800
H12 -1.799 0.370 1.136
H13 -0.347 0.997 1.975

SMILES: O=C(O)N(CCl)C(F)(F)F